# Computed torsional energies (gas phase, the rest relaxed at each angle, atoms numbered as in the SMILES, hydrogens last, ±0.1 kcal/mol)

## c1cc([C@@H]2N[C@@H]2C2CCC2)ccn1

{"n5_c6_c7_c8_angle_degrees": 0, "energy_kcal_per_mol": 4.6}
{"n5_c6_c7_c8_angle_degrees": 60, "energy_kcal_per_mol": 1.6}
{"n5_c6_c7_c8_angle_degrees": 120, "energy_kcal_per_mol": 2.0}
{"n5_c6_c7_c8_angle_degrees": 180, "energy_kcal_per_mol": 0.2}
{"n5_c6_c7_c8_angle_degrees": 240, "energy_kcal_per_mol": 2.2}
{"n5_c6_c7_c8_angle_degrees": 300, "energy_kcal_per_mol": 3.1}

## FC(F)c1cccc(S)c1

{"f1_c2_c4_c5_angle_degrees": 0, "energy_kcal_per_mol": 0.4}
{"f1_c2_c4_c5_angle_degrees": 60, "energy_kcal_per_mol": 0.2}
{"f1_c2_c4_c5_angle_degrees": 120, "energy_kcal_per_mol": 0.0}
{"f1_c2_c4_c5_angle_degrees": 180, "energy_kcal_per_mol": 0.2}
{"f1_c2_c4_c5_angle_degrees": 240, "energy_kcal_per_mol": 0.0}
{"f1_c2_c4_c5_angle_degrees": 300, "energy_kcal_per_mol": 0.2}

## CC(=O)Nc1ccon1

{"c2_n4_c5_c6_angle_degrees": 0, "energy_kcal_per_mol": 0.0}
{"c2_n4_c5_c6_angle_degrees": 60, "energy_kcal_per_mol": 2.8}
{"c2_n4_c5_c6_angle_degrees": 120, "energy_kcal_per_mol": 7.5}
{"c2_n4_c5_c6_angle_degrees": 180, "energy_kcal_per_mol": 7.3}
{"c2_n4_c5_c6_angle_degrees": 240, "energy_kcal_per_mol": 7.5}
{"c2_n4_c5_c6_angle_degrees": 300, "energy_kcal_per_mol": 2.8}

## c1csc(-c2cncs2)c1

{"s3_c4_c5_c6_angle_degrees": 0, "energy_kcal_per_mol": 0.1}
{"s3_c4_c5_c6_angle_degrees": 60, "energy_kcal_per_mol": 0.9}
{"s3_c4_c5_c6_angle_degrees": 120, "energy_kcal_per_mol": 0.9}
{"s3_c4_c5_c6_angle_degrees": 180, "energy_kcal_per_mol": 0.7}
{"s3_c4_c5_c6_angle_degrees": 240, "energy_kcal_per_mol": 0.9}
{"s3_c4_c5_c6_angle_degrees": 300, "energy_kcal_per_mol": 0.9}

## N#CCC=C=CCl

{"c2_c3_c4_c5_angle_degrees": 0, "energy_kcal_per_mol": 0.1}
{"c2_c3_c4_c5_angle_degrees": 60, "energy_kcal_per_mol": 1.7}
{"c2_c3_c4_c5_angle_degrees": 120, "energy_kcal_per_mol": 0.0}
{"c2_c3_c4_c5_angle_degrees": 180, "energy_kcal_per_mol": 1.4}
{"c2_c3_c4_c5_angle_degrees": 240, "energy_kcal_per_mol": 0.0}
{"c2_c3_c4_c5_angle_degrees": 300, "energy_kcal_per_mol": 1.7}